Calculated forces (±0.009 eV/Å), one bond to hydrogen stretched or pressed. Atoms in the order of the SMILES, hydrogens last

| molecule | bond | relaxed length (Å) | length (Å) | force on H, away from its neighbour (eV/Å) | energy above the relaxed shape (eV) |
| --- | --- | --- | --- | --- | --- |
| C[Si](C)(C)/C=C\C=C\c1ccc(Cl)cc1 | C1–H18 | 1.09 | 1.21 | -2.64 | 0.16 |